## Conformers of NC(=O)COCOCc1ccco1, calculated (gas phase, atoms numbered as in the SMILES, hydrogens last, from a machine-learned potential, ±0.4 kJ/mol)

| conformer | shape | relative energy (kJ/mol) |
| --- | --- | --- |
| 1 | H14-N1-C2-O3 177°; N1-C2-C4-O5 2°; C2-C4-O5-C6 -179°; C4-O5-C6-O7 65°; O5-C6-O7-C8 66° | 0.0 |
| 2 | H14-N1-C2-O3 -7°; N1-C2-C4-O5 10°; C2-C4-O5-C6 89°; C4-O5-C6-O7 68°; O5-C6-O7-C8 65° | 2.7 |
| 3 | H14-N1-C2-O3 -2°; N1-C2-C4-O5 -3°; C2-C4-O5-C6 -177°; C4-O5-C6-O7 -65°; O5-C6-O7-C8 -68° | 3.4 |
| 4 | H14-N1-C2-O3 -12°; N1-C2-C4-O5 -33°; C2-C4-O5-C6 -92°; C4-O5-C6-O7 63°; O5-C6-O7-C8 80° | 5.4 |
| 5 | H14-N1-C2-O3 -177°; N1-C2-C4-O5 3°; C2-C4-O5-C6 178°; C4-O5-C6-O7 -161°; O5-C6-O7-C8 62° | 5.8 |